## Bond lengths and angles of COc1ccc(/C=C/[C@H](O)[Si](C)(C)C)cc1, calculated (isolated molecules, atoms numbered as in the SMILES, hydrogens last)

bond: length (Å)
C1-O2: 1.413
O2-C3: 1.359
C3:C4: 1.389
C4:C5: 1.395
C5:C6: 1.392
C6-C7: 1.465
C7=C8: 1.340
C8-C9: 1.493
C9-O10: 1.428
C9-Si11: 1.905
Si11-C12: 1.864
Si11-C13: 1.862
Si11-C14: 1.869
C6:C15: 1.404
C15:C16: 1.380
C16:C3: 1.399
C1-H17: 1.091
C1-H18: 1.091
C1-H19: 1.085
C4-H20: 1.079
C5-H21: 1.082
C7-H22: 1.085
C8-H23: 1.085
C9-H24: 1.099
O10-H25: 0.962
C12-H26: 1.090
C12-H27: 1.091
C12-H28: 1.091
C13-H29: 1.091
C13-H30: 1.090
C13-H31: 1.090
C14-H32: 1.091
C14-H33: 1.091
C14-H34: 1.091
C15-H35: 1.081
C16-H36: 1.080

angle: value (degrees)
C1-O2-C3: 116.8
O2-C3-C4: 124.7
O2-C3-C16: 115.7
C4-C3-C16: 119.6
C3-C4-C5: 119.3
C4-C5-C6: 122.1
C5-C6-C7: 119.2
C5-C6-C15: 117.4
C7-C6-C15: 123.4
C6-C7-C8: 126.5
C7-C8-C9: 124.5
C8-C9-O10: 113.4
C8-C9-Si11: 111.3
O10-C9-Si11: 105.7